**Calculated conformers (isolated molecules, atoms numbered as in the SMILES, hydrogens last, ±0.1 kcal/mol)**

C#Cc1c(OC(C)=O)cccc1C(N)=O

| conformer | shape | ΔE (kcal/mol) |
| --- | --- | --- |
| 1 | C3-C4-O5-C6 78°; C4-O5-C6-C7 -175°; C11-C12-C13-N14 160°; C12-C13-N14-H23 177° | 0.00 |
| 2 | C3-C4-O5-C6 -78°; C4-O5-C6-C7 172°; C11-C12-C13-N14 -47°; C12-C13-N14-H23 -173° | 2.40 |
| 3 | C3-C4-O5-C6 -78°; C4-O5-C6-C7 171°; C11-C12-C13-N14 41°; C12-C13-N14-H23 173° | 2.96 |
| 4 | C3-C4-O5-C6 -80°; C4-O5-C6-C7 -8°; C11-C12-C13-N14 166°; C12-C13-N14-H23 178° | 3.78 |
| 5 | C3-C4-O5-C6 -76°; C4-O5-C6-C7 -8°; C11-C12-C13-N14 47°; C12-C13-N14-H23 20° | 6.09 |

C/C(=C/N)C1CC1

| conformer | shape | ΔE (kcal/mol) |
| --- | --- | --- |
| 1 | C2-C3-N4-H12 -19°; C1-C2-C5-C6 -126° | 0.00 |
| 2 | C2-C3-N4-H12 27°; C1-C2-C5-C6 -148° | 3.63 |

C/C(=C\N)C1CC1

| conformer | shape | ΔE (kcal/mol) |
| --- | --- | --- |
| 1 | C2-C3-N4-H12 -20°; C1-C2-C5-C6 -78° | 0.00 |
| 2 | C2-C3-N4-H12 -151°; C1-C2-C5-C6 -78° | 0.01 |

OCCCc1c[nH]cc1C(F)(F)F

| conformer | shape | ΔE (kcal/mol) |
| --- | --- | --- |
| 1 | H14-O1-C2-C3 178°; O1-C2-C3-C4 -63°; C2-C3-C4-C5 -179°; C3-C4-C5-C6 -92°; C8-C9-C10-F11 -117° | 0.00 |
| 2 | H14-O1-C2-C3 78°; O1-C2-C3-C4 -55°; C2-C3-C4-C5 -48°; C3-C4-C5-C6 117°; C8-C9-C10-F11 -104° | 0.05 |
| 3 | H14-O1-C2-C3 -57°; O1-C2-C3-C4 -60°; C2-C3-C4-C5 174°; C3-C4-C5-C6 92°; C8-C9-C10-F11 -4° | 0.26 |
| 4 | H14-O1-C2-C3 -65°; O1-C2-C3-C4 75°; C2-C3-C4-C5 -64°; C3-C4-C5-C6 -66°; C8-C9-C10-F11 1° | 0.48 |
| 5 | H14-O1-C2-C3 -62°; O1-C2-C3-C4 -178°; C2-C3-C4-C5 -64°; C3-C4-C5-C6 101°; C8-C9-C10-F11 -113° | 0.70 |

CP(C)S[C@H]1C[C@H](S)[C@H]1C#N

| conformer | shape | ΔE (kcal/mol) |
| --- | --- | --- |
| 1 | C1-P2-S4-C5 130°; P2-S4-C5-C6 -47°; C6-C7-S8-H22 175° | 0.00 |
| 2 | C1-P2-S4-C5 129°; P2-S4-C5-C6 -47°; C6-C7-S8-H22 -49° | 0.10 |
| 3 | C1-P2-S4-C5 131°; P2-S4-C5-C6 -166°; C6-C7-S8-H22 -171° | 0.76 |
| 4 | C1-P2-S4-C5 -126°; P2-S4-C5-C6 -38°; C6-C7-S8-H22 65° | 1.18 |

CP(C)S[C@H]1C[C@H](S)[C@@H]1C#N

| conformer | shape | ΔE (kcal/mol) |
| --- | --- | --- |
| 1 | C1-P2-S4-C5 -106°; P2-S4-C5-C6 -165°; C6-C7-S8-H22 -58° | 0.00 |
| 2 | C1-P2-S4-C5 -55°; P2-S4-C5-C6 149°; C6-C7-S8-H22 -159° | 0.41 |
| 3 | C1-P2-S4-C5 114°; P2-S4-C5-C6 68°; C6-C7-S8-H22 -57° | 0.67 |
| 4 | C1-P2-S4-C5 45°; P2-S4-C5-C6 171°; C6-C7-S8-H22 -58° | 0.83 |
| 5 | C1-P2-S4-C5 -149°; P2-S4-C5-C6 -57°; C6-C7-S8-H22 -57° | 1.30 |